Vibrations, computed (gas phase, harmonic)

Nc1ccc(NC(=S)NCC(=O)O)cc1, C9H11N3O2S

Harmonic vibrations (cm^-1): 22, 31, 45, 55, 69, 112, 158, 187, 223, 287, 294, 314, 351, 417, 425, 452, 472, 512, 517, 533, 543, 584, 606, 639, 645, 655, 660, 726, 807, 827, 833, 863, 879, 909, 957, 973, 1022, 1032, 1088, 1143, 1172, 1191, 1212, 1230, 1243, 1267, 1298, 1311, 1325, 1350, 1373, 1448, 1470, 1496, 1524, 1561, 1575, 1634, 1658, 1676, 1817, 3053, 3088, 3177, 3179, 3195, 3198, 3569, 3574, 3629, 3679, 3772
Zero-point energy: 531.2 kJ/mol
Entropy at 298.15 K (vibrations below 60 cm^-1 counted as 60): 514.8 J/(mol K)
Rotational constants (GHz): 0.715, 0.312, 0.230

Nc1ccc(NC(=S)NCl)cc1, C7H8ClN3S

Harmonic vibrations (cm^-1): 23, 53, 86, 127, 175, 184, 280, 287, 354, 378, 404, 418, 426, 508, 509, 550, 621, 628, 632, 655, 721, 761, 816, 819, 840, 848, 937, 947, 965, 1034, 1092, 1146, 1180, 1195, 1274, 1305, 1315, 1344, 1355, 1458, 1468, 1558, 1576, 1646, 1659, 1677, 3175, 3180, 3191, 3224, 3569, 3569, 3578, 3671
Zero-point energy: 391.1 kJ/mol
Entropy at 298.15 K (vibrations below 60 cm^-1 counted as 60): 450.2 J/(mol K)
Rotational constants (GHz): 1.530, 0.344, 0.292

Nc1ccc(NC(=S)N[SiH3])cc1, C7H11N3SSi

Harmonic vibrations (cm^-1): 25, 42, 61, 115, 140, 183, 259, 275, 296, 319, 353, 421, 428, 476, 485, 504, 550, 576, 592, 645, 650, 665, 700, 731, 776, 802, 831, 850, 872, 945, 957, 958, 972, 972, 976, 1032, 1087, 1143, 1189, 1213, 1262, 1311, 1321, 1343, 1356, 1469, 1483, 1536, 1562, 1632, 1657, 1676, 2234, 2291, 2298, 3178, 3179, 3196, 3200, 3563, 3576, 3626, 3680
Zero-point energy: 458.7 kJ/mol
Entropy at 298.15 K (vibrations below 60 cm^-1 counted as 60): 466.8 J/(mol K)
Rotational constants (GHz): 1.592, 0.334, 0.300

O=C(O)CNC(=S)NC(F)F, C4H6F2N2O2S

Harmonic vibrations (cm^-1): 29, 34, 59, 75, 93, 167, 202, 243, 299, 313, 443, 488, 520, 533, 555, 570, 618, 641, 657, 705, 809, 912, 1023, 1086, 1112, 1142, 1189, 1241, 1246, 1267, 1323, 1362, 1392, 1406, 1446, 1492, 1563, 1577, 1817, 3057, 3093, 3183, 3573, 3601, 3772
Zero-point energy: 310.6 kJ/mol
Entropy at 298.15 K (vibrations below 60 cm^-1 counted as 60): 457.0 J/(mol K)
Rotational constants (GHz): 1.972, 0.391, 0.345

O=C(O)CNC(=S)Nc1ccccc1, C9H10N2O2S

Harmonic vibrations (cm^-1): 28, 36, 50, 65, 79, 139, 166, 223, 248, 312, 349, 415, 448, 498, 513, 518, 536, 568, 620, 626, 639, 654, 656, 710, 763, 849, 856, 864, 909, 932, 989, 1007, 1018, 1021, 1048, 1101, 1172, 1175, 1195, 1210, 1226, 1243, 1264, 1299, 1326, 1349, 1380, 1448, 1483, 1496, 1526, 1545, 1575, 1637, 1652, 1816, 3054, 3089, 3183, 3189, 3197, 3204, 3214, 3571, 3625, 3774
Zero-point energy: 487.9 kJ/mol
Entropy at 298.15 K (vibrations below 60 cm^-1 counted as 60): 487.5 J/(mol K)
Rotational constants (GHz): 0.799, 0.390, 0.276

O=C(O)NC(=S)NC1CC1, C5H8N2O2S

Harmonic vibrations (cm^-1): 51, 68, 93, 130, 155, 214, 322, 348, 387, 458, 524, 608, 628, 646, 671, 680, 760, 789, 813, 846, 901, 968, 1022, 1038, 1058, 1079, 1123, 1182, 1196, 1200, 1228, 1262, 1330, 1400, 1450, 1469, 1515, 1568, 1587, 1794, 3150, 3159, 3177, 3241, 3257, 3509, 3626, 3809
Zero-point energy: 367.8 kJ/mol
Entropy at 298.15 K (vibrations below 60 cm^-1 counted as 60): 418.2 J/(mol K)
Rotational constants (GHz): 1.717, 0.754, 0.543